Proton affinities of CC#CCC(O)NC(C)=O (calculated, isolated molecules, 298.15 K, machine-learned potential, ±0.02 eV)

| ion formed | atom | proton affinity (eV) |
| --- | --- | --- |
| CC#CCC(O)NC(C)=[OH+] | O | 9.358 |